# Computed bonds broken and formed (isolated molecules, 298.15 K, bond dissociation enthalpies in kJ/mol, ±2 kJ/mol)

FC(F)(F)C1C=CC1 + N (ammonia) -> NC1C=CC1 + FC(F)F (fluoroform): ΔH 60.8 kJ/mol
  broken: C-C in FC(F)(F)C1C=CC1 385.7, N-H in N (ammonia) 448.6
  formed: C-N in NC1C=CC1 327.4, C-H in FC(F)F (fluoroform) 446.1